## Reaction energies, calculated (isolated molecules, 298.15 K, ±2 to 4 kJ/mol)

reaction: type, heat of reaction (kJ/mol), Gibbs energy of reaction (kJ/mol), log10 K
- Nc1ccc(C2COC2=O)cc1 + ClCl = Nc1ccc(C2C(=O)OC2Cl)cc1 + Cl: chlorination of a saturated carbon, -128, -125, 22.0
- Nc1ccc(C2COC2=O)cc1 + ClCl = Nc1ccc(C2COC2=O)cc1Cl + Cl: chlorination of the aromatic ring, -126, -123, 21.6
- Nc1ccc(C2COC2=O)cc1 + O[N+](=O)[O-] = Nc1ccc(C2COC2=O)c([N+](=O)[O-])c1 + O: nitration of the aromatic ring with nitric acid, -124, -116, 20.2
- Nc1ccc(C2COC2=O)cc1 + ClCl = Nc1ccc(C2(Cl)COC2=O)cc1 + Cl: chlorination of a saturated carbon, -113, -110, 19.3
- O=C(O)Cc1ncccc1Cc1ccccc1 + CN = CNC(=O)Cc1ncccc1Cc1ccccc1 + O: condensation of the acid with methylamine, -33, -32, 5.6
- O=C(O)Cc1ncccc1Cc1ccccc1 + C = Cc1ccccc1 + Cc1cccnc1CC(=O)O: exchange of groups with methane, 12, -2, 0.4
- O=C(O)Cc1ncccc1Cc1ccccc1 + O[N+](=O)[O-] = O=C(O)Cc1ncccc1Cc1cccc([N+](=O)[O-])c1 + O: nitration of the aromatic ring with nitric acid, -126, -118, 20.7
- O=C(O)Cc1ncccc1Cc1ccccc1 + O[N+](=O)[O-] = O=C(O)Cc1ncccc1Cc1ccc([N+](=O)[O-])cc1 + O: nitration of the aromatic ring with nitric acid, -125, -119, 20.9
- CC(=O)CC(CCBr)C(F)(F)F + N = CC(=O)CC(CCN)C(F)(F)F + Br: exchange of bromine for amino, 17, 22, -3.8
- CC(=O)CC(CCBr)C(F)(F)F + ClCl = CC(=O)CC(C(Cl)CBr)C(F)(F)F + Cl: chlorination of a saturated carbon, -111, -106, 18.6
- CC(=O)CC(CCBr)C(F)(F)F + [H][H] = CC(O)CC(CCBr)C(F)(F)F: hydrogenation of the C=O bond, -54, -13, 2.2
- CC(=O)CC(CCBr)C(F)(F)F = C=CC(CC(C)=O)C(F)(F)F + Br: loss of hydrogen bromide, 69, 24, -4.2
- Cc1nc(N)c[nH]1 + O[N+](=O)[O-] = Cc1nc(N)c([N+](=O)[O-])[nH]1 + O: nitration of the aromatic ring with nitric acid, -154, -146, 25.6
- Cc1nc(N)c[nH]1 + ClCl = Nc1c[nH]c(CCl)n1 + Cl: chlorination of a saturated carbon, -112, -108, 18.9
- Cc1nc(N)c[nH]1 + ClCl = Cc1nc(N)c(Cl)[nH]1 + Cl: chlorination of the aromatic ring, -113, -111, 19.5
- C=CCCCCC(N)=O + Cl = CC(Cl)CCCCC(N)=O: addition of hydrogen chloride to the C=C bond, -77, -26, 4.6
- C=CCCCCC(N)=O + C = C=CCCCCC + NC=O: exchange of groups with methane, 38, 29, -5.1
- C=CCCCCC(N)=O + Br = NC(=O)CCCCCCBr: addition of hydrogen bromide to the C=C bond, -71, -25, 4.4
- C=CCCCCC(N)=O + Br = CC(Br)CCCCC(N)=O: addition of hydrogen bromide to the C=C bond, -82, -33, 5.7
- CC(=O)NC1CCCCC1S(C)(=O)=O + ClCl = CS(=O)(=O)C1CCCCC1NC(=O)CCl + Cl: chlorination of a saturated carbon, -106, -101, 17.7
- CC(=O)NC1CCCCC1S(C)(=O)=O + ClCl = CC(=O)NC1C(Cl)CCCC1S(C)(=O)=O + Cl: chlorination of a saturated carbon, -126, -123, 21.6
- CC(=O)NC1CCCCC1S(C)(=O)=O + C = CC + CS(=O)(=O)C1CCCCC1NC=O: exchange of groups with methane, 41, 41, -7.2
- CC(=O)NC1CCCCC1S(C)(=O)=O + O = CC(=O)O + CS(=O)(=O)C1CCCCC1N: hydrolysis of the C(=O)-N bond, 24, 19, -3.3
- C#Cc1ccc(Cl)s1 + [H][H] = C=Cc1ccc(Cl)s1: hydrogenation of the C#C bond to C=C, -178, -142, 24.8
- C#Cc1ccc(Cl)s1 + C = C#C + Cc1ccc(Cl)s1: exchange of groups with methane, 30, 28, -5.0
- C#Cc1ccc(Cl)s1 + O[N+](=O)[O-] = C#Cc1sc(Cl)cc1[N+](=O)[O-] + O: nitration of the aromatic ring with nitric acid, -104, -98, 17.2
- C#Cc1ccc(Cl)s1 + ClCl = C#Cc1cc(Cl)c(Cl)s1 + Cl: chlorination of the aromatic ring, -111, -109, 19.1
- Cc1nnc(C=NO)[nH]1 + C = C=NO + Cc1nnc(C)[nH]1: exchange of groups with methane, 36, 27, -4.7
- Cc1nnc(C=NO)[nH]1 + [H][H] = Cc1nnc(CNO)[nH]1: hydrogenation of the C=N bond, -54, -19, 3.4
- Cc1nnc(C=NO)[nH]1 + ClCl = ON=Cc1nnc(CCl)[nH]1 + Cl: chlorination of a saturated carbon, -105, -102, 17.9
- CC1CCC(N)CC1 + ClCl = CC1CCC(N)C(Cl)C1 + Cl: chlorination of a saturated carbon, -138, -136, 23.8
- CC1CCC(N)CC1 + ClCl = CC1CCC(N)CC1Cl + Cl: chlorination of a saturated carbon, -133, -131, 22.9
- O=[N+]([O-])N1CCN(O)CC1 + ClCl = O=[N+]([O-])N1CCN(O)C(Cl)C1 + Cl: chlorination of a saturated carbon, -130, -124, 21.8
- O=[N+]([O-])N1CCN(O)CC1 + ClCl = O=[N+]([O-])N1CCN(O)CC1Cl + Cl: chlorination of a saturated carbon, -124, -121, 21.1
- CC(CO)c1cccs1 + ClCl = CC(CO)c1ccc(Cl)s1 + Cl: chlorination of the aromatic ring, -109, -107, 18.8
- CC(CO)c1cccs1 + O[N+](=O)[O-] = CC(CO)c1ccc([N+](=O)[O-])s1 + O: nitration of the aromatic ring with nitric acid, -114, -108, 19.0
- CC(CO)c1cccs1 + ClCl = CC(CO)c1sccc1Cl + Cl: chlorination of the aromatic ring, -118, -117, 20.5
- CC(CO)c1cccs1 + ClCl = CC(Cl)(CO)c1cccs1 + Cl: chlorination of a saturated carbon, -132, -127, 22.3
- CC(C)(C)CNC(=O)OCC=O + C = CC + CC(C)CNC(=O)OCC=O: exchange of groups with methane, 23, 17, -3.0
- CC(C)(C)CNC(=O)OCC=O + C#N = CC(C)(C)CNC(=O)OCC(O)C#N: addition of hydrogen cyanide to the carbonyl group, -71, -21, 3.7
- CC(C)(C)CNC(=O)OCC=O + NO = CC(C)(C)CNC(=O)OCC=NO + O: oxime formation, -54, -49, 8.7
- CC(C)(C)CNC(=O)OCC=O + CO = COC(O)COC(=O)NCC(C)(C)C: addition of methanol to the carbonyl group, -61, -6, 1.1